Conformers (calculated, isolated molecules, atoms numbered as in the SMILES, hydrogens last, from a machine-learned potential, ±0.004 eV)

CC(C)(C)c1ccc2cc(S)oc2c1

conformer,shape,ΔE (eV)
1,C1-C2-C5-C6 58°; C9-C10-S11-H27 -122°,0.000
2,C1-C2-C5-C6 -179°; C9-C10-S11-H27 -2°,0.052

CC(C)c1cc2ccc(Br)cc2o1

conformer,shape,ΔE (eV)
1,C1-C2-C4-C5 119°,0.000
2,C1-C2-C4-C5 -62°,0.061